**Computed tautomeric equilibria (gas phase, 298.15 K, from a machine-learned potential, ±2 kJ/mol)**

tautomer A,tautomer B,ΔH (A to B) (kJ/mol),ΔG (A to B) (kJ/mol)
COC(=O)CCCCC(C)(C)C,COC(O)=CCCCC(C)(C)C,113.7,115.9